Bond dissociation enthalpies (computed, gas phase, 298.15 K, some bonds left out, ±0.5 kcal/mol):

**NC(O)Cc1ccco1**

| bond | radicals formed | bond dissociation enthalpy (kcal/mol) |
| --- | --- | --- |
| C-C | N[CH]O + [CH2]c1ccco1 | 73.1 |
| C-H | NC(O)[CH]c1ccco1 + [H] | 88.3 |
| C-N | [NH2] + O[CH]Cc1ccco1 | 89.5 |
| C-H | N[C](O)Cc1ccco1 + [H] | 94.5 |
| C-O | N[CH]Cc1ccco1 + [OH] | 95.3 |
| N-H | [NH]C(O)Cc1ccco1 + [H] | 102.2 |
| O-H | NC([O])Cc1ccco1 + [H] | 107.9 |
| C-C | [CH2]C(N)O + [c]1ccco1 | 114.3 |
| C-H | NC(O)Cc1c[c]co1 + [H] | 120.0 |
| C-H | NC(O)Cc1cc[c]o1 + [H] | 120.0 |
| C-H | NC(O)Cc1[c]cco1 + [H] | 120.3 |

**ON=CS**

| bond | radicals formed | bond dissociation enthalpy (kcal/mol) |
| --- | --- | --- |
| N-O | [OH] + [N]=CS | 63.1 |
| S-H | ON=C[S] + [H] | 83.6 |
| C-S | [CH]=NO + [SH] | 84.3 |
| O-H | [O]N=CS + [H] | 86.8 |
| C-H | ON=[C]S + [H] | 105.6 |

**C=COCC(=C)C=O**

| bond | radicals formed | bond dissociation enthalpy (kcal/mol) |
| --- | --- | --- |
| C-O | C=C[O] + [CH2]C(=C)C=O | 53.2 |
| C-H | C=CO[CH]C(=C)C=O + [H] | 84.5 |
| C-H | C=COCC(=C)[C]=O + [H] | 91.5 |
| C-C | C=[C]COC=C + [CH]=O | 97.2 |
| C-O | [CH]=C + C=C(C=O)C[O] | 101.1 |
| C-C | [CH2]OC=C + C=[C]C=O | 102.4 |
| C-H | C=[C]OCC(=C)C=O + [H] | 110.4 |
| C-H | [CH]=COCC(=C)C=O + [H] | 113.1 |
| C-H | [CH]=C(C=O)COC=C + [H] | 113.6 |

**CC(=O)CC=COO**

| bond | radicals formed | bond dissociation enthalpy (kcal/mol) |
| --- | --- | --- |
| O-O | CC(=O)CC=C[O] + [OH] | 19.8 |
| C-C | C[C]=O + [CH2]C=COO | 69.6 |
| C-H | CC(=O)[CH]C=COO + [H] | 81.1 |
| C-O | [CH]=CCC(C)=O + [O]O | 84.0 |
| C-C | [CH3] + O=[C]CC=COO | 85.8 |
| O-H | CC(=O)CC=CO[O] + [H] | 87.8 |
| C-H | [CH2]C(=O)CC=COO + [H] | 96.6 |
| C-C | [CH2]C(C)=O + [CH]=COO | 98.7 |
| C-H | CC(=O)C[C]=COO + [H] | 111.7 |

**NS(=O)(=O)C[N+](=O)[O-]**

| bond | radicals formed | bond dissociation enthalpy (kcal/mol) |
| --- | --- | --- |
| C-N | [CH2]S(N)(=O)=O + O=[N+][O-] | 55.3 |
| C-S | N[S](=O)=O + [CH2][N+](=O)[O-] | 66.8 |
| N-S | [NH2] + O=[N+]([O-])C[S](=O)=O | 80.6 |
| C-H | NS(=O)(=O)[CH][N+](=O)[O-] + [H] | 101.7 |
| N-H | [NH]S(=O)(=O)C[N+](=O)[O-] + [H] | 109.8 |

**O=CN1CC(O)CC1=O**

| bond | radicals formed | bond dissociation enthalpy (kcal/mol) |
| --- | --- | --- |
| C-O | O=CN1C[CH]CC1=O + [OH] | 93.7 |
| C-H | O=CN1[CH]C(O)CC1=O + [H] | 94.9 |
| C-H | O=CN1C[C](O)CC1=O + [H] | 95.5 |
| C-H | O=CN1CC(O)[CH]C1=O + [H] | 96.9 |
| C-H | O=[C]N1CC(O)CC1=O + [H] | 97.5 |
| C-N | [CH]=O + O=C1CC(O)C[N]1 | 101.3 |
| O-H | [O]C1CC(=O)N(C=O)C1 + [H] | 107.1 |

**Cn1nnc(CO)n1**

| bond | radicals formed | bond dissociation enthalpy (kcal/mol) |
| --- | --- | --- |
| C-O | [CH2]c1nnn(C)n1 + [OH] | 84.2 |
| C-H | Cn1nnc([CH]O)n1 + [H] | 84.2 |
| C-H | [CH2]n1nnc(CO)n1 + [H] | 96.1 |
| C-N | [CH3] + OCC1=N[N]N=N1 | 99.6 |
| O-H | Cn1nnc(C[O])n1 + [H] | 107.0 |
| C-C | Cn1n[c]nn1 + [CH2]O | 109.4 |

**COC(O)CC(C)(C)C**

| bond | radicals formed | bond dissociation enthalpy (kcal/mol) |
| --- | --- | --- |
| C-O | [CH3] + CC(C)(C)CC([O])O | 82.8 |
| C-C | COC(O)C[C](C)C + [CH3] | 85.4 |
| C-C | [CH2]C(O)OC + C[C](C)C | 86.1 |
| C-C | CO[CH]O + [CH2]C(C)(C)C | 87.8 |
| C-O | C[O] + CC(C)(C)C[CH]O | 89.4 |
| C-H | CO[C](O)CC(C)(C)C + [H] | 95.4 |
| C-H | [CH2]OC(O)CC(C)(C)C + [H] | 96.9 |
| C-O | CO[CH]CC(C)(C)C + [OH] | 97.5 |
| C-H | COC(O)[CH]C(C)(C)C + [H] | 99.5 |
| C-H | [CH2]C(C)(C)CC(O)OC + [H] | 101.8 |
| O-H | COC([O])CC(C)(C)C + [H] | 105.2 |